Bonds broken and formed (computed, gas phase, 298.15 K, bond dissociation enthalpies in kcal/mol, from a machine-learned potential, ±0.5 kcal/mol)

C=CC(Br)SC#N + CCl (chloromethane) -> CSC#N + C=CC(Cl)Br
Broken: S-C in C=CC(Br)SC#N 53.1, C-Cl in CCl (chloromethane) 83.6
Formed: S-C in CSC#N 70.8, C-Cl in C=CC(Cl)Br 66.0
ΔH = 136.7 - 136.8 = -0.1 kcal/mol